Relaxed molecules: computed positions (Å); atoms in the order of the SMILES, hydrogens last

S1: at (-2.436, 1.988, 2.104)
C2: at (-2.436, 0.980, 0.668)
C3: at (-1.328, 0.432, 0.141)
C4: at (0.000, 0.586, 0.700)
C5: at (1.137, 0.077, 0.195)
C6: at (1.255, -0.727, -1.030)
C7: at (2.312, -1.735, -1.154)
O8: at (2.438, -0.479, -1.810)
H9: at (-3.763, 2.109, 2.184)
H10: at (-3.397, 0.827, 0.201)
H11: at (-1.453, -0.156, -0.758)
H12: at (0.078, 1.162, 1.615)
H13: at (2.073, 0.265, 0.707)
H14: at (0.367, -0.862, -1.633)
H15: at (2.989, -1.886, -0.322)
H16: at (2.163, -2.584, -1.809)

Bonds of each atom but hydrogen, with their lengths:
S1: C2 1.754, H9 1.335
C2: S1 1.754, C3 1.344, H10 1.079
C3: C2 1.344, C4 1.449, H11 1.081
C4: C3 1.449, C5 1.344, H12 1.084
C5: C4 1.344, C6 1.470, H13 1.083
C6: C5 1.470, C7 1.466, O8 1.439, H14 1.082
C7: C6 1.466, O8 1.423, H15 1.083, H16 1.083
O8: C6 1.439, C7 1.423

Double bonds: C2=C3, C4=C5

SMILES: S/C=C\C=C/[C@@H]1CO1


C1: at (-2.784, -3.647, 0.048)
C2: at (-1.853, -3.172, 0.649)
C3: at (-0.726, -2.592, 1.374)
C4: at (-0.239, -1.275, 0.828)
C5: at (-0.742, -0.646, -0.232)
C6: at (-0.238, 0.644, -0.758)
C7: at (0.743, 0.664, -1.909)
C8: at (1.175, 1.100, -0.538)
C9: at (1.428, 2.552, -0.255)
N10: at (1.252, 2.807, 1.174)
H11: at (-3.604, -4.070, -0.476)
H12: at (0.098, -3.308, 1.377)
H13: at (-1.011, -2.462, 2.421)
H14: at (0.586, -0.832, 1.374)
H15: at (-1.578, -1.094, -0.759)
H16: at (-0.979, 1.437, -0.797)
H17: at (1.102, -0.290, -2.266)
H18: at (0.613, 1.423, -2.667)
H19: at (1.821, 0.419, -0.002)
H20: at (2.455, 2.808, -0.518)
H21: at (0.771, 3.153, -0.897)
H22: at (1.410, 3.783, 1.386)
H23: at (0.298, 2.598, 1.441)

Bonds of each atom but hydrogen, with their lengths:
C1: C2 1.206, H11 1.061
C2: C1 1.206, C3 1.460
C3: C2 1.460, C4 1.507, H12 1.092, H13 1.093
C4: C3 1.507, C5 1.331, H14 1.084
C5: C4 1.331, C6 1.481, H15 1.085
C6: C5 1.481, C7 1.512, C8 1.501, H16 1.086
C7: C6 1.512, C8 1.502, H17 1.080, H18 1.081
C8: C6 1.501, C7 1.502, C9 1.501, H19 1.081
C9: C8 1.501, N10 1.462, H20 1.091, H21 1.098
N10: C9 1.462, H22 1.011, H23 1.012

Double bond: C4=C5
Triple bond: C1#C2

SMILES: C#CC/C=C/[C@@H]1C[C@H]1CN